Proton affinities (calculated, gas phase, 298.15 K, ±1.9 kJ/mol):

CCCC(N)CBr

ion formed	atom	proton affinity (kJ/mol)
CCCC([NH3+])CBr	N	919.2

CCCC(N)CC

ion formed	atom	proton affinity (kJ/mol)
CCCC([NH3+])CC	N	939.1

CCCC(N)CC(=O)O

ion formed	atom	proton affinity (kJ/mol)
CCCC([NH3+])CC(=O)O	N	948.8

CCCC(N)CC(C)C

ion formed	atom	proton affinity (kJ/mol)
CCCC([NH3+])CC(C)C	N	943.4